Geometry and vibrations of FC(F)(F)Oc1cncc2[nH]ncc12, C7H4F3N3O (computed, gas phase, Å, at the energy minimum):

18
C7H4F3N3O
O 0.8679 -1.7585 -0.6655
N -0.2461 -0.1743 2.4386
F 2.0683 -0.2825 -1.8266
H -2.4492 2.6817 0.2261
C 0.3702 -0.9865 1.5470
C 0.2603 -0.8383 0.1856
H -0.6780 0.3639 -2.5705
H -1.4803 1.4433 2.7325
F 2.9762 -1.2578 -0.1476
C -0.9397 0.7048 -1.5851
H 0.9710 -1.7876 1.9532
C -1.0002 0.8129 1.9953
C -1.1655 1.0212 0.6187
C 2.0911 -1.4185 -1.1279
C -0.5343 0.1942 -0.3220
N -1.7411 1.7419 -1.4316
F 2.5037 -2.3898 -1.9170
N -1.8745 1.9298 -0.1033

Harmonic vibrations (cm^-1): 24, 64, 90, 189, 222, 231, 286, 341, 423, 430, 497, 510, 566, 590, 606, 627, 642, 670, 695, 749, 779, 864, 868, 894, 913, 945, 958, 1105, 1128, 1149, 1214, 1228, 1259, 1276, 1302, 1309, 1330, 1356, 1403, 1461, 1494, 1529, 1622, 1660, 3176, 3204, 3274, 3692
Zero-point energy: 304.1 kJ/mol
Entropy at 298.15 K (vibrations below 60 cm^-1 counted as 60): 427.3 J/(mol K)
Rotational constants (GHz): 1.307, 0.534, 0.413